Computed bond lengths and angles of OCBB(O)O (isolated molecules, atoms numbered as in the SMILES, hydrogens last)

bond	length (Å)
O1-C2	1.435
C2-B3	1.559
B3-B4	1.721
B4-O5	1.364
B4-O6	1.362
O1-H7	0.957
C2-H8	1.098
C2-H9	1.098
B3-H10	1.193
O5-H11	0.962
O6-H12	0.965

angle	value (degrees)
O1-C2-B3	112.9
C2-B3-B4	121.7
B3-B4-O5	120.1
B3-B4-O6	121.6
O5-B4-O6	118.3